## Reaction energies (computed, isolated molecules, 298.15 K, from a machine-learned potential, ±0.7 kcal/mol)

reaction: type | heat of reaction (kcal/mol)
CC(=O)CN(B(O)O)C(=O)O + hydroxylamine, NO ⇌ CC(CN(B(O)O)C(=O)O)=NO + water, O: oxime formation | -9.8
CC(=O)CN(B(O)O)C(=O)O + methanol, CO ⇌ COC(=O)N(CC(C)=O)B(O)O + water, O: esterification with methanol | -4.8
CC(=O)CN(B(O)O)C(=O)O + methylamine, CN ⇌ CN=C(C)CN(B(O)O)C(=O)O + water, O: imine formation with methylamine | 0.8
CC(=O)CN(B(O)O)C(=O)O + chlorine, ClCl ⇌ O=C(CCl)CN(B(O)O)C(=O)O + hydrogen chloride, Cl: chlorination of a saturated carbon | -23.2
CC(=O)CN(C(=O)O)c1ccco1 + methane, C ⇌ acetone, CC(C)=O + CN(C(=O)O)c1ccco1: exchange of groups with methane | 3.0
CC(=O)CN(C(=O)O)c1ccco1 + methylamine, CN ⇌ CN=C(C)CN(C(=O)O)c1ccco1 + water, O: imine formation with methylamine | -0.2
CC(=O)CN(C(=O)O)c1ccco1 + chlorine, ClCl ⇌ CC(=O)CN(C(=O)O)c1occc1Cl + hydrogen chloride, Cl: chlorination of the aromatic ring | -26.4
CC(=O)CN(C(=O)O)c1ccco1 + water, O ⇌ CC(O)(O)CN(C(=O)O)c1ccco1: hydration of the carbonyl group | -8.0
CC(=O)CN(C(=O)O)c1ccncc1 + methanol, CO ⇌ COC(=O)N(CC(C)=O)c1ccncc1 + water, O: esterification with methanol | -3.9
CC(=O)CN(C(=O)O)c1ccncc1 + chlorine, ClCl ⇌ CC(=O)CN(C(=O)O)c1ccnc(Cl)c1 + hydrogen chloride, Cl: chlorination of the aromatic ring | -30.6
CC(=O)CN(C(=O)O)c1ccncc1 + hydrogen, [H][H] ⇌ CC(O)CN(C(=O)O)c1ccncc1: hydrogenation of the C=O bond | -14.9
CC(=O)CN(C(=O)O)c1ccncc1 + methane, C ⇌ ethane, CC + O=CCN(C(=O)O)c1ccncc1: exchange of groups with methane | 11.1
CC(=O)CN(CO)C(=O)O + methane, C ⇌ acetone, CC(C)=O + CN(CO)C(=O)O: exchange of groups with methane | 3.9
CC(=O)CN(CO)C(=O)O + hydroxylamine, NO ⇌ CC(CN(CO)C(=O)O)=NO + water, O: oxime formation | -10.6
CC(=O)CN(CO)C(=O)O + chlorine, ClCl ⇌ CC(=O)CN(C(=O)O)C(O)Cl + hydrogen chloride, Cl: chlorination of a saturated carbon | -32.1
CC(=O)CN(CO)C(=O)O + chlorine, ClCl ⇌ CC(=O)C(Cl)N(CO)C(=O)O + hydrogen chloride, Cl: chlorination of a saturated carbon | -25.9